Geometry (computed, gas phase, Å, at the energy minimum)

36
C10H12ClF3N4O5S
N 0.56 2.64 -1.30
N 0.05 3.78 -1.29
H -0.01 -1.75 3.60
O -1.23 0.51 -0.03
C -0.27 -0.24 0.63
C 0.35 0.55 -2.64
H 0.92 -2.36 2.23
S 0.60 -1.19 -0.66
C 0.68 0.64 1.43
F -3.48 -1.03 1.00
O -1.83 -0.53 2.42
H 2.67 1.39 -1.35
O 1.72 -1.87 -0.08
O -0.44 -1.91 -1.34
C -0.01 1.94 -2.36
H -1.24 -2.14 1.24
C -0.05 -0.17 -3.69
C 0.36 -1.50 2.61
F -3.21 -2.25 2.74
H 2.27 -0.49 2.40
H 1.17 0.31 3.52
N 1.20 -0.08 -1.69
Cl -1.11 0.37 -4.91
C -3.08 -1.00 2.29
H 0.06 1.46 1.81
O -0.86 3.86 -2.33
C 1.23 -0.23 2.58
F -3.90 -0.22 2.96
H -1.90 -0.08 -0.39
N -0.88 2.68 -2.99
C -0.82 -1.24 1.68
C 2.60 0.34 -1.63
H 3.07 0.18 -2.60
H 1.45 1.09 0.81
H 3.11 -0.27 -0.89
H 0.27 -1.19 -3.80
SMILES: CN(/C(=C/Cl)c1nnon1)S(=O)(=O)[C@]1(O)CCC[C@H]1OC(F)(F)F

40
C10H18N4O7S
H -2.59 2.88 -1.02
C 2.51 0.69 0.91
C 1.11 2.42 -0.67
H -3.08 -1.29 -0.28
H 2.36 1.56 1.55
O -1.50 -1.45 -1.56
H 3.24 0.91 0.13
N -1.76 0.35 -0.24
O 0.09 -0.49 4.18
O 2.34 -1.91 -1.21
N 0.41 -0.13 2.87
C -0.58 -0.49 -2.10
O -3.21 2.22 -0.68
H 0.25 -2.15 2.52
C -2.53 1.45 0.29
N 1.24 0.29 0.30
H -3.29 1.04 0.95
C 0.76 -3.68 -0.15
O 2.78 -2.64 1.13
H 2.88 -0.13 1.51
H -0.20 -1.19 0.12
H 1.37 -4.49 -0.53
C 0.72 -0.99 0.66
C 0.57 1.18 -0.48
H -0.01 -3.40 -0.86
H -1.03 1.58 -1.80
H -1.85 2.08 0.87
C 0.45 -1.16 2.12
S 1.86 -2.32 0.08
C -0.70 0.75 -1.18
H -3.17 -0.23 -1.73
H 0.41 -0.94 -2.13
H 0.11 0.35 4.64
O 1.27 4.40 -1.73
H -0.89 -0.22 -3.12
C -2.51 -0.66 -0.96
N 0.50 3.52 -1.35
H 2.09 2.69 -0.34
H 0.33 -3.96 0.81
O -0.73 3.60 -1.50
SMILES: CN(/C(=C/[N+](=O)[O-])[C@H]1COCN1CO)[C@H](/C=N/O)S(C)(=O)=O